Computed isomers (isolated molecules, 298.15 K)

C15H21Cl (±0.3 kcal/mol):

isomer: ΔH relative to the lowest isomer listed (kcal/mol)
CC(C)(C)[C@@H]1CC[C@H](c2ccc(Cl)cc2)C1: 0.2
CC(C)(C)[C@@H]1CC[C@@H](c2ccc(Cl)cc2)C1: 0.0

C7H12FNOS2 (±0.5 kcal/mol):

O/N=C\CC[C@@H]1CSCS[C@@H]1F: 16.7
O[C@@H]([C@@H]1CCNCS1)[C@@]1(F)CS1: 0.0

C7H14O2Si (±0.2 kcal/mol):

C[Si](C)(C)[C@@H](O)/C=C\C=O: 2.3
C[Si](C)(C)[C@@H](O)/C=C/C=O: 0.0

C10H10ClNO2 (±0.2 kcal/mol):

O=C1N[C@@H](c2ccc(Cl)cc2)[C@H]1CO: 1.5
O=C1N[C@@H](c2ccc(Cl)cc2)[C@@H]1CO: 0.0

C6H12OS (±0.18 kcal/mol):

CS[C@@H]1CCC[C@H]1O: 1.9
CS[C@@H]1CCC[C@@H]1O: 0.0

C7H10N4O3 (±0.2 kcal/mol):

CNc1nc(NO)cn1/C=C\C(=O)O: 4.7
CNc1nc(NO)cn1/C=C/C(=O)O: 0.0